# Computed reaction enthalpies from bond strengths (gas phase, 298.15 K, bond dissociation enthalpies in kcal/mol, from a machine-learned potential, ±0.5 kcal/mol)

c1cnc2sncc2n1 + CCl → C + Clc1nsc2nccnc12; broken H-C in c1cnc2sncc2n1 110.4, C-Cl in CCl 83.6; formed H-C in C 104.7, C-Cl in Clc1nsc2nccnc12 93.3; ΔH 194.0 - 198.0 = -4.0 kcal/mol